## Proton affinities (computed, isolated molecules, 298.15 K, from a machine-learned potential, ±3 kJ/mol)

### O=CCOC(=S)CB(O)O

ion formed	atom	proton affinity (kJ/mol)
O=CCOC(=[SH+])CB(O)O	S	843.9
O=CCOC(=S)CB(O)[OH2+]	O	775.0

### O=[N+]([O-])COC(=S)Cc1ccc([N+](=O)[O-])cc1

ion formed	atom	proton affinity (kJ/mol)
O=[N+]([O-])COC(=[SH+])Cc1ccc([N+](=O)[O-])cc1	S	795.6

### O=[N+]([O-])c1ccc(COC(=S)CBr)cc1

ion formed	atom	proton affinity (kJ/mol)
O=[N+]([O-])c1ccc(COC(=[SH+])CBr)cc1	S	820.3
O=[N+]([O-])c1ccc(C[OH+]C(=S)CBr)cc1	O	736.2